# Conformers, calculated (gas phase, atoms numbered as in the SMILES, hydrogens last, ±0.1 kcal/mol)

## C[C@@H]1CCCN[C@@H](C(F)(F)/C=N\O)N1

{"conformer": "1", "shape": "N6-C7-C8-F9 61°; C7-C8-C11-N12 68°; C11-N12-O13-H28 179°", "relative_energy_kcal_per_mol": 0.00}
{"conformer": "2", "shape": "N6-C7-C8-F9 60°; C7-C8-C11-N12 -70°; C11-N12-O13-H28 -180°", "relative_energy_kcal_per_mol": 0.72}
{"conformer": "3", "shape": "N6-C7-C8-F9 -166°; C7-C8-C11-N12 -57°; C11-N12-O13-H28 -177°", "relative_energy_kcal_per_mol": 1.67}
{"conformer": "4", "shape": "N6-C7-C8-F9 -62°; C7-C8-C11-N12 93°; C11-N12-O13-H28 178°", "relative_energy_kcal_per_mol": 1.81}

## C[C@@H]1CCCN[C@H](C(F)(F)/C=N/O)N1

{"conformer": "1", "shape": "N6-C7-C8-F9 176°; C7-C8-C11-N12 107°; C11-N12-O13-H28 -178°", "relative_energy_kcal_per_mol": 0.00}
{"conformer": "2", "shape": "N6-C7-C8-F9 55°; C7-C8-C11-N12 -6°; C11-N12-O13-H28 180°; hydrogen bond N14-H···N12 2.29 Å", "relative_energy_kcal_per_mol": 0.58}
{"conformer": "3", "shape": "N6-C7-C8-F9 57°; C7-C8-C11-N12 -96°; C11-N12-O13-H28 179°", "relative_energy_kcal_per_mol": 1.05}
{"conformer": "4", "shape": "N6-C7-C8-F9 57°; C7-C8-C11-N12 5°; C11-N12-O13-H28 -180°", "relative_energy_kcal_per_mol": 1.06}
{"conformer": "5", "shape": "N6-C7-C8-F9 -60°; C7-C8-C11-N12 1°; C11-N12-O13-H28 -179°", "relative_energy_kcal_per_mol": 1.26}

## C[C@@H]1CCCN[C@H](C(F)(F)/C=N\O)N1

{"conformer": "1", "shape": "N6-C7-C8-F9 -61°; C7-C8-C11-N12 69°; C11-N12-O13-H28 179°", "relative_energy_kcal_per_mol": 0.00}
{"conformer": "2", "shape": "N6-C7-C8-F9 54°; C7-C8-C11-N12 -70°; C11-N12-O13-H28 -179°", "relative_energy_kcal_per_mol": 0.89}
{"conformer": "3", "shape": "N6-C7-C8-F9 178°; C7-C8-C11-N12 87°; C11-N12-O13-H28 179°", "relative_energy_kcal_per_mol": 1.15}
{"conformer": "4", "shape": "N6-C7-C8-F9 71°; C7-C8-C11-N12 -57°; C11-N12-O13-H28 -178°", "relative_energy_kcal_per_mol": 1.62}
{"conformer": "5", "shape": "N6-C7-C8-F9 52°; C7-C8-C11-N12 -69°; C11-N12-O13-H28 -178°", "relative_energy_kcal_per_mol": 2.13}

## C[C@@H]1CCCNC1

{"conformer": "1", "shape": "C1 on C2 equatorial", "relative_energy_kcal_per_mol": 0.00}
{"conformer": "2", "shape": "differs in other angles", "relative_energy_kcal_per_mol": 6.53}

## C[C@@H]1CCCN[C@]1(C#N)CO

{"conformer": "1", "shape": "N6-C7-C10-O11 -178°; C7-C10-O11-H25 -69°; C1 on C2 axial; C8 on C7 axial; C10 on C7 equatorial", "relative_energy_kcal_per_mol": 0.00}
{"conformer": "2", "shape": "N6-C7-C10-O11 61°; C7-C10-O11-H25 -179°; C1 on C2 axial; C8 on C7 axial; C10 on C7 equatorial", "relative_energy_kcal_per_mol": 0.93}
{"conformer": "3", "shape": "N6-C7-C10-O11 -48°; C7-C10-O11-H25 31°; C1 on C2 axial; C8 on C7 axial; C10 on C7 equatorial; hydrogen bond O11-H···N6 2.15 Å", "relative_energy_kcal_per_mol": 1.16}
{"conformer": "4", "shape": "N6-C7-C10-O11 46°; C7-C10-O11-H25 -31°; C1 on C2 equatorial; C8 on C7 equatorial; C10 on C7 axial; hydrogen bond O11-H···N6 2.09 Å", "relative_energy_kcal_per_mol": 1.62}
{"conformer": "5", "shape": "N6-C7-C10-O11 -174°; C7-C10-O11-H25 -160°; C1 on C2 axial; C8 on C7 axial; C10 on C7 equatorial", "relative_energy_kcal_per_mol": 1.65}

## C[C@@H]1CCCN[C@@]1(CCO)C(=O)O

{"conformer": "1", "shape": "N6-C7-C8-C9 54°; C7-C8-C9-O10 -69°; C8-C9-O10-H29 54°; N6-C7-C11-O12 32°; C7-C11-O13-H30 -177°; C1 on C2 equatorial; C8 on C7 axial; C11 on C7 equatorial; hydrogen bond O10-H···N6 1.99 Å", "relative_energy_kcal_per_mol": 0.00}
{"conformer": "2", "shape": "N6-C7-C8-C9 177°; C7-C8-C9-O10 -79°; C8-C9-O10-H29 74°; N6-C7-C11-O12 157°; C7-C11-O13-H30 5°; C1 on C2 axial; C8 on C7 equatorial; C11 on C7 axial; hydrogen bond O10-H···O12 2.05 Å; hydrogen bond O13-H···N6 1.91 Å", "relative_energy_kcal_per_mol": 0.53}
{"conformer": "3", "shape": "N6-C7-C8-C9 39°; C7-C8-C9-O10 44°; C8-C9-O10-H29 -74°; N6-C7-C11-O12 27°; C7-C11-O13-H30 -179°; C1 on C2 equatorial; C8 on C7 axial; C11 on C7 equatorial; hydrogen bond O10-H···N6 2.22 Å", "relative_energy_kcal_per_mol": 1.12}
{"conformer": "4", "shape": "N6-C7-C8-C9 59°; C7-C8-C9-O10 -70°; C8-C9-O10-H29 176°; N6-C7-C11-O12 -164°; C7-C11-O13-H30 -8°; hydrogen bond N6-H···O10 2.00 Å; hydrogen bond O13-H···N6 1.79 Å", "relative_energy_kcal_per_mol": 3.38}
{"conformer": "5", "shape": "N6-C7-C8-C9 48°; C7-C8-C9-O10 175°; C8-C9-O10-H29 177°; N6-C7-C11-O12 36°; C7-C11-O13-H30 -177°; C1 on C2 equatorial; C8 on C7 axial; C11 on C7 equatorial", "relative_energy_kcal_per_mol": 3.51}